## Tautomeric equilibria (calculated, isolated molecules, 298.15 K, from a machine-learned potential, ±0.4 kcal/mol)

{"tautomer_a": "c1ccc(=NCc2cnccn2)[nH]c1", "tautomer_b": "c1ccc(NCc2cnccn2)nc1", "delta_h_a_to_b_kcal_per_mol": -12.0, "delta_g_a_to_b_kcal_per_mol": -12.4}
{"tautomer_a": "CC(O)=CCC(C)O", "tautomer_b": "CC(=O)CCC(C)O", "delta_h_a_to_b_kcal_per_mol": -8.1, "delta_g_a_to_b_kcal_per_mol": -8.3}
{"tautomer_a": "C=C(O)CCC(C)O", "tautomer_b": "CC(=O)CCC(C)O", "delta_h_a_to_b_kcal_per_mol": -11.7, "delta_g_a_to_b_kcal_per_mol": -12.4}
{"tautomer_a": "C=C(O)c1cnc(N(C)C)cn1", "tautomer_b": "CC(=O)c1cnc(N(C)C)cn1", "delta_h_a_to_b_kcal_per_mol": -9.8, "delta_g_a_to_b_kcal_per_mol": -10.8}
{"tautomer_a": "CP(C)C1=C(O)OCC1", "tautomer_b": "CP(C)C1CCOC1=O", "delta_h_a_to_b_kcal_per_mol": -19.4, "delta_g_a_to_b_kcal_per_mol": -18.7}
{"tautomer_a": "C#CCC(C=C)=C(O)O", "tautomer_b": "C#CCC(C=C)C(=O)O", "delta_h_a_to_b_kcal_per_mol": -17.7, "delta_g_a_to_b_kcal_per_mol": -18.5}
{"tautomer_a": "C#Cc1cccc(C(O)=NCN)c1", "tautomer_b": "C#Cc1cccc(C(=O)NCN)c1", "delta_h_a_to_b_kcal_per_mol": -10.7, "delta_g_a_to_b_kcal_per_mol": -11.4}